**Conformers of CC(=O)NC(C)(C)CCc1ccccc1, calculated (gas phase, atoms numbered as in the SMILES, hydrogens last, ±0.1 kcal/mol)**

| conformer | shape | ΔE (kcal/mol) |
| --- | --- | --- |
| 1 | C1-C2-N4-C5 177°; C2-N4-C5-C6 179°; N4-C5-C8-C9 -68°; C5-C8-C9-C10 64°; C8-C9-C10-C11 -117° | 0.00 |
| 2 | C1-C2-N4-C5 -180°; C2-N4-C5-C6 174°; N4-C5-C8-C9 51°; C5-C8-C9-C10 -174°; C8-C9-C10-C11 -105° | 0.62 |
| 3 | C1-C2-N4-C5 177°; C2-N4-C5-C6 -65°; N4-C5-C8-C9 51°; C5-C8-C9-C10 -177°; C8-C9-C10-C11 76° | 0.69 |
| 4 | C1-C2-N4-C5 179°; C2-N4-C5-C6 -179°; N4-C5-C8-C9 -38°; C5-C8-C9-C10 -62°; C8-C9-C10-C11 -67° | 1.18 |
| 5 | C1-C2-N4-C5 179°; C2-N4-C5-C6 179°; N4-C5-C8-C9 38°; C5-C8-C9-C10 61°; C8-C9-C10-C11 -112° | 1.18 |